Calculated positions (Å), molecules relaxed and distorted. Atoms in the order of the SMILES, hydrogens last

C[Si](C)(C)[C@H]1CC[C@H](O)CC1:

11.81 eV higher:
atom x y z
C1 -2.73 -1.62 -0.53
Si2 -0.98 -1.52 -0.62
C3 -0.26 -1.66 -2.22
C4 -0.36 -3.08 0.59
C5 -0.12 -0.17 0.38
C6 1.28 -0.12 0.58
C7 2.00 1.30 0.99
C8 1.28 2.51 0.37
O9 1.90 3.82 1.16
C10 -0.22 2.54 0.45
C11 -0.61 1.17 -0.45
H12 -3.02 -2.39 -0.86
H13 -2.91 -0.91 -1.20
H14 -3.04 -1.41 0.59
H15 0.77 -1.71 -2.30
H16 -0.57 -0.69 -2.67
H17 -0.51 -2.75 -2.50
H18 -0.74 -2.98 1.54
H19 -0.41 -4.14 0.27
H20 0.81 -3.21 0.54
H21 -0.53 -0.02 1.28
H22 1.67 -0.85 0.93
H23 1.79 -0.18 -0.49
H24 2.79 1.31 1.24
H25 1.58 1.48 2.16
H26 1.94 2.48 -0.60
H27 2.84 3.76 1.29
H28 -0.33 3.38 0.03
H29 -0.65 2.68 1.37
H30 -1.82 1.28 -0.28
H31 -0.29 1.32 -1.31

Relaxed:
atom x y z
C1 -2.71 -1.51 -0.46
Si2 -0.85 -1.57 -0.43
C3 -0.20 -1.71 -2.19
C4 -0.29 -3.06 0.55
C5 -0.19 0.00 0.38
C6 1.34 0.00 0.51
C7 1.84 1.26 1.20
C8 1.37 2.51 0.47
O9 1.76 3.70 1.15
C10 -0.14 2.53 0.36
C11 -0.65 1.27 -0.34
H12 -3.13 -2.44 -0.87
H13 -3.08 -0.69 -1.07
H14 -3.12 -1.39 0.55
H15 0.89 -1.75 -2.21
H16 -0.52 -0.85 -2.79
H17 -0.58 -2.61 -2.67
H18 -0.61 -2.99 1.59
H19 -0.70 -3.98 0.13
H20 0.80 -3.16 0.55
H21 -0.61 0.01 1.40
H22 1.68 -0.88 1.06
H23 1.79 -0.06 -0.49
H24 2.94 1.26 1.26
H25 1.47 1.31 2.22
H26 1.80 2.51 -0.54
H27 2.71 3.69 1.25
H28 -0.45 3.43 -0.17
H29 -0.55 2.59 1.37
H30 -1.74 1.31 -0.39
H31 -0.28 1.26 -1.37

CC#CN1C=CCC1:

Relaxed:
atom x y z
C1 1.35 -3.42 -0.08
C2 0.70 -2.11 -0.12
C3 0.16 -1.03 -0.15
N4 -0.44 0.18 -0.24
C5 -1.38 0.59 0.72
C6 -1.48 1.92 0.79
C7 -0.55 2.54 -0.23
C8 0.37 1.36 -0.59
H9 0.96 -4.08 -0.85
H10 1.19 -3.89 0.89
H11 2.42 -3.32 -0.23
H12 -1.94 -0.16 1.26
H13 -2.18 2.46 1.40
H14 0.02 3.39 0.15
H15 -1.11 2.87 -1.11
H16 1.27 1.37 0.04
H17 0.66 1.32 -1.63

2.22 eV higher:
atom x y z
C1 1.35 -3.42 -0.08
C2 0.70 -2.11 -0.12
C3 0.16 -1.03 -0.15
N4 -0.44 0.18 -0.24
C5 -1.38 0.59 0.72
C6 -1.48 1.92 0.79
C7 -0.55 2.54 -0.23
C8 0.28 1.37 -0.27
H9 0.96 -4.08 -0.85
H10 1.19 -3.89 0.89
H11 2.42 -3.32 -0.23
H12 -1.94 -0.16 1.26
H13 -2.18 2.46 1.40
H14 0.02 3.39 0.15
H15 -1.11 2.87 -1.11
H16 1.27 1.37 0.04
H17 0.66 1.32 -1.63